# Calculated isomers of C7H10O4 (isolated molecules, 298.15 K, machine-learned potential, ±0.2 kcal/mol)

isomer	ΔH relative to the lowest isomer listed (kcal/mol)
O=C1OC[C@H](CO)[C@H]1[C@H]1CO1	0.0
O=C1OC[C@H](CO)[C@H]1[C@@H]1CO1	0.1
O=C1OC[C@H](CO)[C@@H]1[C@H]1CO1	1.1
O=C1OC[C@H](CO)[C@@H]1[C@@H]1CO1	1.4